Interaction energies, calculated (isolated molecules, molecules kept rigid in the shapes that they have in contact, zero with the same shapes far apart, machine-learned potential, ±0.4 kJ/mol):

**phenol (Oc1ccccc1) and ethylene glycol (OCCO), H···O**

distance (Å): interaction energy (kJ/mol)
- 1.45: -17.6
- 1.65: -41.0
- 1.85: -46.2
- 2.05: -43.3
- 2.25: -37.3
- 2.55: -27.5
- 2.85: -19.2
- 3.35: -9.9
- 3.85: -4.9
- 4.85: -1.2
- 5.85: -0.3
- 7.85: 0.0

**C=CCNC=C and formamide (NC=O), N···H**

- 1.72: -19.3
- 1.92: -34.2
- 2.12: -37.6
- 2.32: -35.6
- 2.52: -31.5
- 2.82: -24.5
- 3.12: -18.2
- 3.62: -10.8
- 4.12: -6.3
- 5.12: -2.2
- 6.12: -0.8
- 8.12: -0.1

**bromide ([Br-]) and 2-pyridone (O=c1cccc[nH]1), Br···H**

- 1.98: -70.3
- 2.18: -88.8
- 2.38: -93.2
- 2.58: -90.5
- 2.78: -84.5
- 3.08: -73.6
- 3.38: -63.0
- 3.88: -48.4
- 4.38: -37.7
- 5.38: -24.1
- 6.38: -15.8
- 8.38: -9.0

**COCN=C=O and benzene (c1ccccc1), C···C**

- 2.84: -9.9
- 3.04: -18.6
- 3.24: -20.5
- 3.44: -19.4
- 3.64: -17.0
- 3.94: -13.3
- 4.24: -10.0
- 4.74: -6.2
- 5.24: -3.9
- 6.24: -1.7
- 7.24: -0.9
- 9.24: -0.3

**methanethiol (CS) and dimethyl disulfide (CSSC), S···S**

- 3.57: -9.6
- 3.77: -15.0
- 3.97: -16.3
- 4.17: -15.6
- 4.37: -13.9
- 4.67: -11.0
- 4.97: -8.3
- 5.47: -5.1
- 5.97: -3.2
- 6.97: -1.3
- 7.97: -0.7
- 9.97: -0.2

**CSBCC=O and hydrogen cyanide (C#N), O···H**

- 1.65: -15.9
- 1.85: -28.2
- 2.05: -31.0
- 2.25: -29.4
- 2.45: -26.3
- 2.75: -21.0
- 3.05: -16.4
- 3.55: -10.7
- 4.05: -7.0
- 5.05: -3.2
- 6.05: -1.6
- 8.05: -0.5